Relaxed molecules: calculated positions (Å); atoms in the order of the SMILES, hydrogens last

atom x y z
C1 1.451 2.512 4.191
C2 0.459 2.211 3.575
C3 -0.732 1.838 2.808
C4 -0.441 0.799 1.762
C5 -1.069 -0.382 1.750
N6 -0.933 -1.391 0.801
C7 0.187 -1.343 -0.122
C8 0.349 -2.698 -0.750
C9 1.444 -3.446 -0.626
C10 -0.019 -0.304 -1.211
C11 1.092 0.225 -1.865
C12 0.936 1.140 -2.899
C13 -0.340 1.535 -3.290
C14 -1.451 1.011 -2.640
C15 -1.293 0.095 -1.605
H16 2.322 2.778 4.737
H17 -1.136 2.741 2.344
H18 -1.497 1.469 3.493
H19 0.289 1.055 1.005
H20 -1.801 -0.609 2.518
H21 -1.081 -2.310 1.182
H22 1.114 -1.092 0.413
H23 -0.493 -3.044 -1.340
H24 2.292 -3.106 -0.046
H25 1.523 -4.410 -1.108
H26 2.085 -0.084 -1.561
H27 1.806 1.545 -3.397
H28 -0.464 2.250 -4.092
H29 -2.445 1.319 -2.936
H30 -2.153 -0.305 -1.086

Bonds of each atom but hydrogen, with their lengths:
C1: C2 1.206, H16 1.062
C2: C1 1.206, C3 1.465
C3: C2 1.465, C4 1.503, H17 1.093, H18 1.091
C4: C3 1.503, C5 1.338, H19 1.082
C5: C4 1.338, N6 1.392, H20 1.085
N6: C5 1.392, C7 1.452, H21 1.006
C7: N6 1.452, C8 1.502, C10 1.519, H22 1.099
C8: C7 1.502, C9 1.332, H23 1.085
C9: C8 1.332, H24 1.082, H25 1.081
C10: C7 1.519, C11 1.394, C15 1.392
C11: C10 1.394, C12 1.390, H26 1.083
C12: C11 1.390, C13 1.392, H27 1.081
C13: C12 1.392, C14 1.390, H28 1.082
C14: C13 1.390, C15 1.391, H29 1.082
C15: C10 1.392, C14 1.391, H30 1.081

Double bonds: C4=C5, C8=C9
Triple bond: C1#C2
Aromatic bonds: C10:C11, C10:C15, C11:C12, C12:C13, C13:C14, C14:C15

SMILES: C#CC/C=C/N[C@@H](C=C)c1ccccc1


atom x y z
C1 -0.881 -1.888 0.634
P2 -1.117 -0.329 -0.290
C3 -2.576 0.358 0.570
C4 0.242 0.733 0.434
C5 0.190 0.698 1.891
N6 0.109 0.612 3.043
C7 1.634 0.333 -0.090
B8 1.891 0.514 -1.646
O9 0.948 0.413 -2.621
O10 3.173 0.784 -2.016
H11 -1.711 -2.552 0.396
H12 0.038 -2.378 0.315
H13 -0.851 -1.723 1.711
H14 -3.446 -0.245 0.312
H15 -2.446 0.356 1.653
H16 -2.760 1.375 0.229
H17 0.008 1.753 0.120
H18 1.827 -0.712 0.173
H19 2.394 0.906 0.443
H20 0.076 0.156 -2.289
H21 3.259 0.836 -2.971

Bonds of each atom but hydrogen, with their lengths:
C1: P2 1.828, H11 1.089, H12 1.089, H13 1.090
P2: C1 1.828, C3 1.828, C4 1.871
C3: P2 1.828, H14 1.090, H15 1.091, H16 1.088
C4: P2 1.871, C5 1.458, C7 1.540, H17 1.093
C5: C4 1.458, N6 1.158
N6: C5 1.158
C7: C4 1.540, B8 1.587, H18 1.095, H19 1.091
B8: C7 1.587, O9 1.360, O10 1.361
O9: B8 1.360, H20 0.968
O10: B8 1.361, H21 0.960

Triple bond: C5#N6

SMILES: CP(C)[C@@H](C#N)CB(O)O